## Acidities of CC(C)(C)C1CC(C2CC2)CCC1C(=O)O (calculated, isolated molecules, 298.15 K, from a machine-learned potential, ±3 kJ/mol)

ion formed,atom,deprotonation enthalpy (kJ/mol)
CC(C)(C)C1CC(C2CC2)CCC1C(=O)[O-],O,1424.2
CC(C)(C)C1CC(C2CC2)CC[C-]1C(=O)O,C,1525.9